**Geometry (computed, isolated molecules, Å, at the energy minimum)**

25
C11H10N2O2
H 1.310 -2.093 1.868
N -5.189 -0.750 -1.309
C -2.761 -1.024 -0.443
C 2.086 2.659 -1.580
C -2.519 -1.179 0.922
H -3.348 -1.185 1.615
C 1.812 -0.089 1.396
H 1.331 1.974 -1.959
H 0.427 -1.158 -1.577
H -1.026 -1.446 2.434
H 1.476 2.383 1.638
C -1.697 -1.019 -1.347
H -1.893 -0.902 -2.403
H 3.059 2.178 -1.618
H 1.911 -1.845 0.216
N 1.873 0.815 0.314
C 1.704 2.037 0.634
C -0.399 -1.168 -0.881
H 2.088 3.586 -2.139
C -1.216 -1.326 1.375
O 2.182 0.165 2.519
C -0.145 -1.325 0.481
C 1.265 -1.444 0.997
C -4.104 -0.873 -0.921
O 1.772 3.030 -0.231
SMILES: CO/C=N/C(=O)Cc1ccc(C#N)cc1

24
C10H10ClNO2
H -0.091 -2.504 0.075
C 0.655 0.411 -2.349
C -1.033 -0.403 1.354
C 1.261 -0.008 1.932
C 0.883 1.049 2.751
C -1.430 0.649 2.171
H -1.971 0.486 -2.453
C 0.311 -0.746 1.227
H 1.618 1.618 3.299
C -0.464 1.367 2.862
O -0.123 1.102 -3.163
C 0.753 -1.856 0.309
H -2.472 0.911 2.274
N 0.286 -0.657 -1.762
H 1.546 -2.446 0.762
H 2.309 -0.261 1.839
H -1.338 -0.446 -3.820
H 1.632 0.871 -2.232
H -1.780 -0.963 0.807
H -1.909 1.228 -4.080
O 2.446 -1.353 -1.312
C 1.284 -1.277 -0.983
C -1.424 0.548 -3.391
Cl -0.948 2.681 3.881
SMILES: CO/C=N/C(=O)Cc1ccc(Cl)cc1

24
C10H10ClNO2
C -0.215 -1.104 -1.865
C 0.259 -1.307 1.406
C 1.463 1.192 1.586
Cl 0.657 1.576 4.134
H -0.357 1.974 -3.192
H -2.870 1.382 -0.161
H -0.217 -2.276 1.336
O -1.194 -1.795 -2.045
H 2.084 0.863 -0.436
C 0.168 -0.585 2.590
N 0.008 0.103 -2.512
H 1.879 -1.365 -1.539
C -0.634 1.194 -2.492
H 1.930 2.162 1.669
O -1.622 1.629 -1.717
C 0.944 -0.797 0.304
C -2.128 0.783 -0.677
C 0.952 -1.552 -0.999
H 0.839 -2.619 -0.826
H -2.575 -0.113 -1.098
C 1.548 0.455 0.411
H -1.328 0.515 0.012
C 0.769 0.665 2.667
H -0.361 -0.981 3.444
SMILES: CO/C=N\C(=O)Cc1ccc(Cl)cc1

20
C6H9NO4
C -0.882 0.975 -1.738
H -0.126 0.486 -2.366
H -1.705 0.003 -4.021
H -2.758 -0.612 -2.717
H 4.079 -1.266 2.033
O -2.025 1.315 -2.452
N 0.029 -0.173 0.205
H -0.971 0.379 1.943
H -3.349 0.647 -3.820
C -1.148 0.064 -0.556
C 3.273 -0.920 2.666
O 2.176 -0.657 1.779
O 0.962 -0.053 3.576
H 2.993 -1.680 3.390
H 3.554 -0.011 3.192
H -0.435 1.895 -1.356
C 1.078 -0.230 2.388
C -2.478 0.269 -3.294
C -0.064 0.025 1.453
O -2.204 -0.456 -0.305
SMILES: COCC(=O)/N=C/C(=O)OC